## Calculated electron affinities of radicals (isolated molecules, 298.15 K, ±0.5 kcal/mol)

radical	anion	electron affinity (kcal/mol)
CC[N]C(=O)NCC(C)C	CC[N-]C(=O)NCC(C)C	54.2
CCNC(=O)[N]CC(C)C	CCNC(=O)[N-]CC(C)C	55.0
CCC[N]C(=O)NCc1ccccc1	CCC[N-]C(=O)NCc1ccccc1	58.3
CCCNC(=O)[N]Cc1ccccc1	CCCNC(=O)[N-]Cc1ccccc1	59.5
CCCNC(=O)[N]CSC	CCCNC(=O)[N-]CSC	61.4
CCC[N]C(=O)NCSC	CCC[N-]C(=O)NCSC	62.0
CCC[N]C(=O)NC[N+](=O)[O-]	CCC[N-]C(=O)NC[N+](=O)[O-]	69.5
CCCNC(=O)[N]C[N+](=O)[O-]	CCCNC(=O)[N-]C[N+](=O)[O-]	76.5